# Bond strengths, calculated (isolated molecules, 298.15 K, ±0.6 kcal/mol)

## OCc1ccc(Cc2ccccc2)nc1

bond: radicals formed; bond dissociation enthalpy (kcal/mol)
C-O: hydroxyl radical, [OH] + [CH2]c1ccc(Cc2ccccc2)nc1; 81.4
C-H: OCc1ccc([CH]c2ccccc2)nc1 + hydrogen atom, [H]; 81.8
C-H: O[CH]c1ccc(Cc2ccccc2)nc1 + hydrogen atom, [H]; 83.4
C-C: OCc1cc[c]nc1 + benzyl radical, [CH2]c1ccccc1; 87.5
C-C: [CH2]c1ccc(CO)cn1 + phenyl radical, [c]1ccccc1; 91.8
C-C: [CH2]O + [c]1ccc(Cc2ccccc2)nc1; 100.1
O-H: [O]Cc1ccc(Cc2ccccc2)nc1 + hydrogen atom, [H]; 105.5
C-H: OCc1[c]nc(Cc2ccccc2)cc1 + hydrogen atom, [H]; 107.1
C-H: OCc1ccc(Cc2[c]cccc2)nc1 + hydrogen atom, [H]; 112.5
C-H: OCc1ccc(Cc2c[c]ccc2)nc1 + hydrogen atom, [H]; 112.5
C-H: OCc1[c]cc(Cc2ccccc2)nc1 + hydrogen atom, [H]; 112.6
C-H: OCc1c[c]c(Cc2ccccc2)nc1 + hydrogen atom, [H]; 112.8
C-H: OCc1ccc(Cc2cc[c]cc2)nc1 + hydrogen atom, [H]; 112.9

## CC#CC(CC(F)F)OC(C)=O

C-O: CC#C[CH]CC(F)F + CC([O])=O; 75.6
C-C: CC#C[CH]OC(C)=O + [CH2]C(F)F; 80.1
C-H: CC#C[C](CC(F)F)OC(C)=O + hydrogen atom, [H]; 89.1
C-H: [CH2]C#CC(CC(F)F)OC(C)=O + hydrogen atom, [H]; 91.5
C-C: CC#CC(CC(F)F)O[C]=O + methyl radical, [CH3]; 94.3
C-C: [CH2]C(C#CC)OC(C)=O + F[CH]F; 96.7
C-H: [CH2]C(=O)OC(C#CC)CC(F)F + hydrogen atom, [H]; 98.6
C-O: CC#CC([O])CC(F)F + acetyl radical, C[C]=O; 100.7
C-H: CC#CC(C[C](F)F)OC(C)=O + hydrogen atom, [H]; 102.0
C-H: CC#CC([CH]C(F)F)OC(C)=O + hydrogen atom, [H]; 103.3
C-C: [C]#CC + CC(=O)O[CH]CC(F)F; 120.6
C-F: CC#CC(C[CH]F)OC(C)=O + fluorine atom, [F]; 121.1
C-C: methyl radical, [CH3] + [C]#CC(CC(F)F)OC(C)=O; 126.7

## COC(=O)c1cncc(C2CC2)c1

C-O: methyl radical, [CH3] + [O]C(=O)c1cncc(C2CC2)c1; 88.5
C-H: COC(=O)c1cncc([C]2CC2)c1 + hydrogen atom, [H]; 98.5
C-H: [CH2]OC(=O)c1cncc(C2CC2)c1 + hydrogen atom, [H]; 99.3
C-O: methoxy radical, C[O] + O=[C]c1cncc(C2CC2)c1; 101.0
C-H: COC(=O)c1cn[c]c(C2CC2)c1 + hydrogen atom, [H]; 106.5
C-C: CO[C]=O + [c]1cncc(C2CC2)c1; 107.8
C-H: COC(=O)c1[c]ncc(C2CC2)c1 + hydrogen atom, [H]; 108.5
C-H: COC(=O)c1cncc(C2[CH]C2)c1 + hydrogen atom, [H]; 108.5
C-H: COC(=O)c1[c]c(C2CC2)cnc1 + hydrogen atom, [H]; 113.0
C-C: COC(=O)c1c[c]cnc1 + [CH]1CC1; 114.0

## Nc1c[nH]c2cc(C3CC3)ccc12

N-H: NC1=C[N]c2cc(C3CC3)ccc21 + hydrogen atom, [H]; 79.5
N-H: [NH]c1c[nH]c2cc(C3CC3)ccc12 + hydrogen atom, [H]; 82.7
C-H: Nc1c[nH]c2cc([C]3CC3)ccc12 + hydrogen atom, [H]; 96.5
C-N: amino radical, [NH2] + [c]1c[nH]c2cc(C3CC3)ccc12; 106.4
C-H: Nc1c[nH]c2cc(C3[CH]C3)ccc12 + hydrogen atom, [H]; 107.9
C-H: Nc1[c][nH]c2cc(C3CC3)ccc12 + hydrogen atom, [H]; 110.0
C-C: Nc1c[nH]c2c[c]ccc12 + [CH]1CC1; 112.3
C-H: Nc1c[nH]c2cc(C3CC3)[c]cc12 + hydrogen atom, [H]; 112.5
C-H: Nc1c[nH]c2cc(C3CC3)c[c]c12 + hydrogen atom, [H]; 112.7
C-H: Nc1c[nH]c2[c]c(C3CC3)ccc12 + hydrogen atom, [H]; 113.2

## c1nsc2c1CCC2

C-H: [CH]1CCc2cnsc21 + hydrogen atom, [H]; 85.9
C-H: [CH]1CCc2sncc21 + hydrogen atom, [H]; 89.4
C-H: [CH]1Cc2cnsc2C1 + hydrogen atom, [H]; 97.2
C-H: [c]1nsc2c1CCC2 + hydrogen atom, [H]; 110.2

## C#Cc1noc(C)n1

C-H: C#Cc1noc([CH2])n1 + hydrogen atom, [H]; 93.7
C-C: C#Cc1n[c]on1 + methyl radical, [CH3]; 115.2
C-H: [C]#Cc1noc(C)n1 + hydrogen atom, [H]; 134.4
C-C: [C]#C + Cc1n[c]no1; 142.4

## CC(=O)c1cc(Cc2ccccc2)ccn1

C-H: CC(=O)c1cc([CH]c2ccccc2)ccn1 + hydrogen atom, [H]; 83.6
C-C: methyl radical, [CH3] + O=[C]c1cc(Cc2ccccc2)ccn1; 88.5
C-C: CC(=O)c1c[c]ccn1 + benzyl radical, [CH2]c1ccccc1; 91.0
C-C: [CH2]c1ccnc(C(C)=O)c1 + phenyl radical, [c]1ccccc1; 91.8
C-C: acetyl radical, C[C]=O + [c]1cc(Cc2ccccc2)ccn1; 94.2
C-H: [CH2]C(=O)c1cc(Cc2ccccc2)ccn1 + hydrogen atom, [H]; 95.7
C-H: CC(=O)c1cc(Cc2ccccc2)c[c]n1 + hydrogen atom, [H]; 107.6
C-H: CC(=O)c1cc(Cc2[c]cccc2)ccn1 + hydrogen atom, [H]; 112.7
C-H: CC(=O)c1cc(Cc2c[c]ccc2)ccn1 + hydrogen atom, [H]; 112.7
C-H: CC(=O)c1cc(Cc2cc[c]cc2)ccn1 + hydrogen atom, [H]; 113.0
C-H: CC(=O)c1cc(Cc2ccccc2)[c]cn1 + hydrogen atom, [H]; 113.8
C-H: CC(=O)c1[c]c(Cc2ccccc2)ccn1 + hydrogen atom, [H]; 114.7

## CC(C#N)Oc1ccccc1

C-O: C[CH]C#N + phenoxy radical, [O]c1ccccc1; 56.0
C-C: methyl radical, [CH3] + N#C[CH]Oc1ccccc1; 81.0
C-H: C[C](C#N)Oc1ccccc1 + hydrogen atom, [H]; 87.6
C-O: CC([O])C#N + phenyl radical, [c]1ccccc1; 103.3
C-H: [CH2]C(C#N)Oc1ccccc1 + hydrogen atom, [H]; 104.7
C-H: CC(C#N)Oc1[c]cccc1 + hydrogen atom, [H]; 112.5
C-H: CC(C#N)Oc1c[c]ccc1 + hydrogen atom, [H]; 112.8
C-C: C[CH]Oc1ccccc1 + [C]#N; 112.9
C-H: CC(C#N)Oc1cc[c]cc1 + hydrogen atom, [H]; 113.8